Distorted molecules, calculated positions (Å) and forces (kcal/mol/Å, ±0.2). Atoms in the order of the SMILES, hydrogens last

C#CCCOC(=S)CCC=C

Energy above the relaxed shape: 111.4 kcal/mol

{"atoms": ["C", "C", "C", "C", "O", "C", "S", "C", "C", "C", "C", "H", "H", "H", "H", "H", "H", "H", "H", "H", "H", "H", "H"],
 "positions": [[-1.436, -1.481, -2.384], [-1.284, -0.16, -2.339], [-1.154, 1.154, -2.285], [-0.899, 1.592, -0.831], [0.206, 1.098, -0.338], [0.549, 1.423, 0.916], [-0.266, 2.329, 1.735], [1.789, 0.585, 1.309], [1.74, -0.739, 1.066], [0.552, -1.449, 1.892], [-0.575, -2.001, 1.426], [-1.579, -2.538, -2.483], [-2.063, 1.617, -2.669], [-0.276, 1.382, -2.888], [-1.746, 1.345, -0.286], [-0.799, 2.705, -0.973], [2.598, 0.901, 0.533], [2.135, 0.839, 2.125], [1.441, -1.21, -0.088], [2.642, -1.398, 1.322], [0.641, -1.263, 2.887], [-1.453, -2.271, 2.088], [-0.712, -1.98, 0.432]],
 "forces": [[21.7, 192.1, 6.0], [-45.5, -358.5, -19.3], [30.1, 101.9, 15.2], [-45.2, 94.6, -87.2], [85.8, -56.2, 4.2], [107.1, -138.6, -87.5], [-100.1, 130.9, 130.8], [-21.7, 115.7, -224.6], [-73.8, -274.3, -59.1], [12.0, 16.7, -58.7], [-0.6, 12.8, 82.8], [1.7, 6.5, 1.6], [4.8, 11.8, 0.8], [-1.7, 17.1, -3.9], [-37.9, -5.5, 30.9], [-9.5, -15.1, 19.0], [-23.2, 8.4, 27.3], [67.4, 57.0, 191.2], [25.1, 49.0, 64.4], [-18.9, 34.9, -5.4], [6.4, 4.2, 70.1], [32.4, 3.9, -18.3], [-16.2, -9.1, -80.4]]}

C=CC1=CC1

Energy above the relaxed shape: 4.1 kcal/mol

{"atoms": ["C", "C", "C", "C", "C", "H", "H", "H", "H", "H", "H"],
 "positions": [[-0.792, -0.953, -1.487], [0.296, -0.346, -1.128], [0.456, 0.259, 0.169], [1.148, 0.88, 1.088], [-0.27, 0.571, 1.431], [-1.69, -0.944, -0.824], [-0.94, -1.457, -2.489], [1.177, -0.374, -1.778], [2.069, 1.32, 1.381], [-0.412, -0.258, 2.158], [-1.033, 1.371, 1.459]],
 "forces": [[-82.9, -36.8, -31.4], [62.4, 16.3, 11.4], [6.8, 7.4, -0.2], [-6.4, -5.5, -22.6], [-14.4, -9.0, 24.4], [20.3, -1.4, -13.2], [9.4, 16.2, 31.5], [-6.6, 4.0, 5.1], [8.0, 4.9, 5.3], [-6.5, 14.7, -10.8], [9.9, -10.8, 0.4]]}

c1ccc(C[C@H]2O[C@H]2C2CC2)cc1

Energy above the relaxed shape: 32.2 kcal/mol

{"atoms": ["C", "C", "C", "C", "C", "C", "O", "C", "C", "C", "C", "C", "C", "H", "H", "H", "H", "H", "H", "H", "H", "H", "H", "H", "H", "H", "H"],
 "positions": [[-1.886, -2.586, -1.973], [-0.588, -2.888, -2.368], [0.452, -2.012, -2.071], [0.211, -0.827, -1.378], [1.341, 0.102, -1.02], [1.752, -0.09, 0.416], [2.604, 0.905, 0.994], [1.277, 0.748, 1.519], [0.348, 1.894, 1.372], [0.131, 2.774, 2.572], [-0.954, 1.838, 2.124], [-1.096, -0.536, -0.982], [-1.936, -1.454, -1.341], [-2.696, -3.262, -2.207], [-0.384, -3.802, -2.907], [1.461, -2.248, -2.385], [1.056, 1.139, -1.185], [2.205, -0.101, -1.656], [2.044, -1.108, 0.662], [1.256, 0.294, 2.508], [0.344, 2.383, 0.409], [-0.008, 3.83, 2.403], [0.674, 2.522, 3.47], [-1.142, 0.96, 2.722], [-1.827, 2.261, 1.651], [-1.294, 0.377, -0.436], [-3.145, -1.164, -0.973]],
 "forces": [[51.3, -85.4, -56.1], [9.1, -18.2, -11.5], [0.8, 0.2, -0.1], [19.8, 10.8, 2.6], [3.0, -1.7, -1.6], [0.1, -0.6, -0.2], [-0.4, 0.0, 0.0], [0.4, 0.2, 0.6], [0.2, 0.7, 0.1], [-0.2, -0.5, -0.5], [0.3, 0.4, -0.2], [104.3, 49.3, 9.1], [-254.3, 60.3, 77.4], [-2.7, 7.7, 4.8], [3.0, -0.9, -1.1], [-0.2, 0.0, 0.1], [-0.3, 0.4, -0.1], [0.1, 0.5, 0.6], [0.0, 0.2, -0.1], [0.0, 0.1, -0.3], [0.1, -0.2, 0.2], [0.0, 0.1, -0.1], [-0.1, 0.0, 0.1], [-0.1, -0.4, 0.4], [-0.4, 0.1, -0.2], [-7.7, -5.0, -1.3], [74.0, -17.9, -22.5]]}

CC(C)(C)C[SiH2]CF

Energy above the relaxed shape: 200.8 kcal/mol

{"atoms": ["C", "C", "C", "C", "C", "Si", "C", "F", "H", "H", "H", "H", "H", "H", "H", "H", "H", "H", "H", "H", "H", "H", "H"],
 "positions": [[0.157, 0.352, 2.041], [0.468, 0.769, 0.359], [-0.529, 1.834, -0.039], [1.758, 1.333, 0.331], [0.514, -0.351, -0.295], [-1.142, -1.479, -0.492], [-0.775, -2.657, -1.603], [-0.559, -2.054, -2.97], [-0.937, 0.042, 2.166], [0.214, 1.348, 2.431], [0.9, -0.279, 2.176], [-0.375, 2.243, -0.894], [-0.507, 2.745, 0.737], [-1.401, 1.577, -0.003], [1.887, 2.528, 0.94], [2.0, 1.99, -0.588], [2.475, 0.804, 0.748], [0.785, -0.212, -1.605], [1.252, -1.143, -0.174], [-1.446, -1.833, 0.639], [-2.406, -0.586, -1.022], [0.17, -3.535, -1.465], [-1.771, -3.395, -1.921]],
 "forces": [[-107.7, 91.4, -95.0], [-60.8, 150.0, 168.7], [167.3, 57.9, 152.4], [23.5, 231.1, -14.5], [-50.9, -228.5, -239.5], [18.8, 225.9, -82.3], [21.5, -207.8, -177.5], [1.3, -14.1, 52.9], [41.7, -4.6, -4.7], [12.6, 3.7, 21.5], [70.2, -70.5, 37.1], [34.0, 54.8, -132.0], [7.9, -44.4, -33.5], [-224.5, -78.3, 8.1], [-17.9, -76.8, -12.2], [-1.0, -53.0, 10.1], [86.1, -59.1, 29.2], [-18.8, 1.2, 76.1], [10.8, 8.3, 23.2], [-49.3, -70.4, 173.3], [35.8, -26.4, 11.6], [-62.5, 66.3, -4.4], [61.9, 43.4, 31.5]]}

C[C@H]1N[C@H]1[C@@H]1CO1

Energy above the relaxed shape: 181.7 kcal/mol

{"atoms": ["C", "C", "N", "C", "C", "C", "O", "H", "H", "H", "H", "H", "H", "H", "H", "H"],
 "positions": [[-0.62, 1.647, 0.106], [0.632, 1.132, 0.572], [0.307, -0.162, 1.332], [1.327, -0.201, 0.195], [0.387, -0.926, -0.948], [-0.851, -1.862, -0.683], [0.36, -2.416, -0.547], [-0.432, 2.19, -0.823], [-1.279, 2.199, 0.758], [-1.453, 1.042, -0.224], [1.458, 1.49, 0.899], [1.075, -0.174, 2.289], [2.129, -0.164, 0.191], [0.649, -0.677, -1.928], [-1.289, -1.96, -1.416], [-1.287, -1.522, 0.173]],
 "forces": [[-36.8, 50.0, -62.6], [-78.4, -154.1, -0.5], [145.7, 11.6, 91.4], [-707.0, -24.6, -72.2], [43.6, -50.4, 85.3], [206.3, 128.8, 253.0], [52.0, -9.9, -31.4], [-5.4, 19.1, 3.6], [21.2, 24.6, 20.1], [17.7, -42.2, -3.6], [94.2, 108.8, 63.2], [-71.8, 1.2, -69.0], [536.8, 1.2, 5.9], [8.3, -9.1, -36.8], [-188.1, -58.3, -300.2], [-38.3, 3.3, 53.7]]}

COCCC(=N)C=O

Energy above the relaxed shape: 5.7 kcal/mol

{"atoms": ["C", "O", "C", "C", "C", "N", "C", "O", "H", "H", "H", "H", "H", "H", "H", "H", "H"],
 "positions": [[2.623, -0.24, -0.8], [1.409, -0.502, -0.13], [0.298, -0.229, -1.013], [-0.978, -0.516, -0.192], [-1.229, 0.344, 1.018], [-0.371, 0.923, 1.763], [-2.657, 0.559, 1.421], [-3.596, 0.115, 0.803], [2.701, -0.836, -1.714], [2.707, 0.819, -1.061], [3.431, -0.509, -0.126], [0.336, -0.757, -1.871], [0.317, 0.882, -1.2], [-0.953, -1.561, 0.121], [-1.833, -0.418, -0.861], [0.572, 0.714, 1.436], [-2.775, 1.164, 2.333]],
 "forces": [[2.5, -0.4, 1.5], [-8.9, -3.7, -21.0], [-9.7, 75.4, 113.9], [6.9, -6.0, -19.5], [6.3, 1.6, -3.9], [0.0, 0.2, 0.9], [-0.7, -1.3, -1.6], [0.3, 0.6, 0.9], [0.9, 0.1, 0.3], [0.0, -0.1, -0.2], [0.8, 0.0, -0.1], [5.4, -43.3, -65.5], [0.1, -21.1, -7.4], [-1.3, -0.6, 1.0], [-2.6, -1.1, 1.5], [-0.1, -0.1, -0.6], [0.4, -0.1, -0.1]]}

C[Si](C)(C)[C@H]1COC(=O)[C@H]1C(F)F

Energy above the relaxed shape: 31.4 kcal/mol

{"atoms": ["C", "Si", "C", "C", "C", "C", "O", "C", "O", "C", "C", "F", "F", "H", "H", "H", "H", "H", "H", "H", "H", "H", "H", "H", "H", "H", "H"],
 "positions": [[1.278, 2.197, -0.541], [0.557, 0.931, 0.533], [1.819, 0.607, 1.903], [-1.041, 1.473, 1.356], [0.472, -0.817, -0.273], [-0.037, -1.921, 0.632], [-0.426, -3.049, -0.259], [-0.738, -2.522, -1.569], [-1.126, -3.27, -2.394], [-0.384, -1.014, -1.539], [-1.743, -0.313, -1.633], [-1.653, 0.959, -1.782], [-2.45, -0.469, -0.546], [2.22, 1.778, -1.046], [1.527, 3.098, -0.113], [0.576, 2.388, -1.4], [2.827, 0.144, 1.521], [2.016, 1.54, 2.5], [1.502, -0.13, 2.752], [-1.445, 0.701, 2.043], [-0.747, 2.414, 2.007], [-1.819, 1.829, 0.568], [1.468, -0.966, -0.592], [0.755, -2.32, 1.299], [-0.912, -1.701, 1.236], [0.09, -0.772, -2.431], [-2.314, -0.724, -2.536]],
 "forces": [[5.2, -47.6, -85.4], [-0.4, -30.3, 40.8], [26.7, -29.4, 38.0], [-8.3, 46.9, -1.7], [-47.3, 30.3, -10.4], [15.9, -39.9, -2.2], [-4.0, 44.4, -25.4], [37.3, -16.9, 77.5], [-9.7, 6.4, -22.5], [-39.2, -19.6, 23.7], [-0.7, -68.7, -54.8], [21.3, 84.6, -18.4], [-31.7, -23.9, 48.0], [-26.6, 12.7, 17.7], [10.9, 45.5, 27.0], [13.6, 0.5, 17.0], [-40.0, 26.1, 13.4], [3.6, -15.2, -17.8], [4.1, 23.9, -37.5], [1.2, 12.3, -12.6], [-15.4, -40.4, -27.0], [27.7, -16.8, 37.1], [28.8, -13.9, -2.2], [-11.4, 5.6, -10.4], [-0.6, 8.4, -2.7], [25.2, 8.7, -36.0], [14.3, 6.3, 27.0]]}

C=CCC(=C)CO/C=C\OC

Energy above the relaxed shape: 260.3 kcal/mol

{"atoms": ["C", "C", "C", "C", "C", "C", "O", "C", "C", "O", "C", "H", "H", "H", "H", "H", "H", "H", "H", "H", "H", "H", "H", "H", "H"],
 "positions": [[3.329, -0.814, 0.415], [2.463, -1.453, 0.054], [0.954, -1.369, 0.502], [0.168, -0.746, -0.713], [-0.975, -1.423, -1.196], [0.476, 0.431, -1.219], [-0.508, 1.061, -1.904], [-1.378, 1.761, -1.21], [-1.729, 1.749, -0.145], [-0.929, 1.278, 1.105], [-1.75, 0.584, 1.83], [4.355, -0.816, 0.055], [3.445, -0.102, 1.447], [2.452, -2.256, -0.798], [0.716, -2.278, 0.68], [0.898, -0.693, 1.249], [-1.738, -1.036, -1.837], [-1.428, -2.446, -0.716], [0.879, 1.323, -0.338], [1.361, 0.522, -2.099], [-2.214, 2.35, -2.08], [-2.739, 2.349, 0.373], [-1.166, 0.539, 2.903], [-2.153, -0.166, 1.544], [-2.774, 1.348, 2.352]],
 "forces": [[381.3, 282.3, 208.0], [-384.6, -270.5, -167.0], [80.0, 108.6, -130.1], [-98.1, -216.7, 67.0], [13.5, -39.5, 68.3], [161.3, 215.5, -43.1], [-16.8, 25.4, -52.0], [40.4, 30.8, -527.8], [-181.9, 54.4, 578.2], [1.4, 49.9, -131.4], [45.2, 237.4, 266.6], [-4.2, -9.6, -8.9], [-29.8, -37.7, -65.3], [16.8, 39.1, 29.7], [-55.1, -132.2, 33.0], [-10.2, 43.6, 64.7], [7.0, 14.3, -15.4], [41.9, 57.2, -20.8], [-16.1, -67.3, -50.1], [-36.3, -21.8, 60.4], [61.0, -39.2, 63.6], [71.5, -40.8, -42.6], [-34.3, -20.4, -55.9], [-106.1, -220.5, -89.5], [52.3, -42.1, -39.7]]}